Geometry (calculated, isolated molecules, Å, at the energy minimum):

**CC[C@](C)(Sc1cc(Cl)c(OC/C=N/O)cc1CN)[C@H](C)N, C15H24ClN3O2S**

Rotational constants (GHz): 0.434, 0.106, 0.096

46
CC[C@](C)(Sc1cc(Cl)c(OC/C=N/O)cc1CN)[C@H](C)N
C -2.9512 -2.8162 2.7982
C -1.4609 -2.9770 2.5255
C -0.7649 -1.7498 1.9193
C -1.1732 -0.4687 2.6354
S -1.3285 -1.7242 0.1571
C -0.8039 -0.1492 -0.4674
C -1.6012 0.9724 -0.2200
C -1.2598 2.2150 -0.7189
Cl -2.2590 3.5802 -0.3866
C -0.1147 2.3696 -1.5077
O 0.1462 3.6149 -1.9655
C 1.3085 3.7816 -2.7663
C 1.3882 5.2266 -3.1117
N 1.4541 5.5423 -4.3422
O 1.5607 6.9241 -4.4947
C 0.6607 1.2463 -1.7800
C 0.3337 -0.0147 -1.2741
C 1.1900 -1.1944 -1.6750
N 0.5838 -2.1056 -2.6418
C 0.7738 -1.9022 1.9651
C 1.2739 -3.2473 1.4629
N 1.2336 -1.7474 3.3514
H -3.4873 -2.5001 1.9042
H -3.3733 -3.7653 3.1250
H -3.1394 -2.0858 3.5833
H -1.3071 -3.8311 1.8624
H -0.9350 -3.2001 3.4563
H -2.2272 -0.2486 2.4833
H -0.5947 0.3833 2.2762
H -1.0012 -0.5820 3.7062
H -2.5036 0.8735 0.3649
H 2.1922 3.4764 -2.1981
H 1.2452 3.1903 -3.6809
H 1.3960 5.9766 -2.3265
H 1.5827 7.0302 -5.4484
H 1.5396 1.3351 -2.4025
H 2.1214 -0.8189 -2.1002
H 1.4526 -1.7781 -0.7959
H 0.2607 -1.5891 -3.4500
H -0.2317 -2.5376 -2.2246
H 1.1769 -1.1108 1.3197
H 2.3572 -3.2190 1.3395
H 1.0380 -4.0292 2.1837
H 0.8299 -3.5086 0.5048
H 1.2257 -0.7755 3.6298
H 2.1924 -2.0618 3.4247

**CC[C@](C)(c1cccc2c1CCCCC2)[C@H]1CO[C@H]2CO[C@@]12CO, C21H30O3**

Rotational constants (GHz): 0.437, 0.162, 0.150

54
CC[C@](C)(c1cccc2c1CCCCC2)[C@H]1CO[C@H]2CO[C@@]12CO
C -0.6511 -2.4316 1.3272
C -1.0036 -0.9484 1.2880
C -1.1151 -0.3520 -0.1367
C -2.4006 -0.9559 -0.7286
C 0.1201 -0.6925 -1.0029
C -0.0890 -1.2844 -2.2549
C 0.9525 -1.5824 -3.1205
C 2.2541 -1.2938 -2.7476
C 2.5101 -0.7114 -1.5119
C 1.4528 -0.4026 -0.6282
C 1.8907 0.2076 0.6874
C 2.5792 -0.7938 1.6394
C 3.3697 -1.8975 0.9449
C 4.4501 -1.4094 -0.0147
C 3.9377 -0.4476 -1.1078
C -1.2083 1.1996 -0.0962
C -1.3977 1.8587 -1.4704
O -1.7545 3.2104 -1.1973
C -2.5773 3.1896 -0.0599
C -3.9800 2.5928 -0.2205
O -3.6329 1.4446 0.5944
C -2.2642 1.9151 0.7549
C -1.9520 2.1083 2.2200
O -2.9517 2.8882 2.8474
H -1.4132 -3.0415 0.8457
H -0.5661 -2.7690 2.3601
H 0.2974 -2.6293 0.8294
H -0.2810 -0.4005 1.8889
H -1.9713 -0.8044 1.7735
H -2.6593 -0.5500 -1.7033
H -2.2983 -2.0337 -0.8399
H -3.2321 -0.7494 -0.0615
H -1.0897 -1.5225 -2.5751
H 0.7421 -2.0356 -4.0793
H 3.0792 -1.5179 -3.4114
H 2.5877 1.0153 0.4616
H 1.0730 0.6769 1.2186
H 3.2357 -0.2355 2.3110
H 1.8216 -1.2667 2.2675
H 2.6750 -2.5344 0.3930
H 3.8292 -2.5327 1.7045
H 5.2502 -0.9189 0.5440
H 4.8942 -2.2836 -0.4938
H 4.5741 -0.5341 -1.9883
H 4.0377 0.5817 -0.7625
H -0.2583 1.5850 0.2790
H -0.4908 1.8661 -2.0686
H -2.1906 1.3708 -2.0417
H -2.5197 4.1494 0.4425
H -4.2331 2.3032 -1.2409
H -4.7935 3.1644 0.2245
H -1.0139 2.6555 2.3160
H -1.8425 1.1458 2.7234
H -3.7826 2.4341 2.6777

**CC[C@](C)(c1cccc2c1CCCCC2)[C@H]1CO[C@@H]2CO[C@@]21CO, C21H30O3**

Rotational constants (GHz): 0.386, 0.168, 0.166

54
CC[C@](C)(c1cccc2c1CCCCC2)[C@H]1CO[C@@H]2CO[C@@]21CO
C 3.3121 -0.9301 -1.2112
C 2.2448 0.1349 -1.4649
C 1.2183 0.3519 -0.3280
C 2.0517 0.5210 0.9650
C 0.2442 -0.8397 -0.1622
C 0.2925 -1.8820 -1.0977
C -0.5456 -2.9824 -1.0344
C -1.4686 -3.0759 -0.0069
C -1.5460 -2.0756 0.9555
C -0.6967 -0.9514 0.8908
C -0.8459 0.0476 2.0167
C -0.3264 -0.4748 3.3666
C -1.3551 -1.2831 4.1480
C -1.8601 -2.5348 3.4419
C -2.5261 -2.2619 2.0874
C 0.4277 1.6696 -0.5989
C 1.3134 2.9297 -0.6759
O 1.6235 3.1305 -2.0538
C 0.4770 2.7804 -2.7940
C -0.6897 3.7582 -2.6719
O -1.3365 2.9189 -1.6866
C -0.3721 1.8482 -1.8982
C -1.0526 0.6774 -2.5524
O -1.5773 1.1367 -3.7936
H 3.8889 -1.1000 -2.1199
H 4.0105 -0.6119 -0.4396
H 2.8912 -1.8837 -0.8979
H 1.7338 -0.0666 -2.4075
H 2.7505 1.0880 -1.6197
H 2.9695 1.0700 0.7565
H 1.5249 1.0574 1.7490
H 2.3358 -0.4534 1.3601
H 0.9963 -1.8385 -1.9126
H -0.4738 -3.7591 -1.7831
H -2.1305 -3.9297 0.0587
H -1.9030 0.3053 2.1246
H -0.3450 0.9758 1.7869
H -0.0252 0.3779 3.9792
H 0.5725 -1.0729 3.1985
H -2.2118 -0.6359 4.3614
H -0.9314 -1.5640 5.1144
H -1.0372 -3.2390 3.2933
H -2.5834 -3.0287 4.0936
H -3.1669 -3.1066 1.8337
H -3.1836 -1.3930 2.1800
H -0.2997 1.8089 0.1970
H 2.2556 2.8494 -0.1417
H 0.7611 3.7888 -0.2871
H 0.7733 2.4579 -3.7863
H -0.4315 4.7382 -2.2701
H -1.2977 3.8472 -3.5706
H -0.3469 -0.1335 -2.7208
H -1.8462 0.3131 -1.8952
H -2.2566 0.5249 -4.0763

**CC[C@](C)(c1cccc2c1CCCCC2)[C@@H]1CO[C@H]2CO[C@]21CO, C21H30O3**

Rotational constants (GHz): 0.398, 0.178, 0.150

54
CC[C@](C)(c1cccc2c1CCCCC2)[C@@H]1CO[C@H]2CO[C@]21CO
C 1.1892 1.6714 -3.2701
C 0.4201 0.4680 -2.7358
C 0.6161 0.0896 -1.2475
C 2.1263 -0.1595 -1.0676
C -0.1232 -1.2431 -0.9330
C -0.8890 -1.8471 -1.9386
C -1.5538 -3.0486 -1.7487
C -1.4599 -3.6931 -0.5295
C -0.7240 -3.1268 0.5068
C -0.0631 -1.8949 0.3272
C 0.6358 -1.3453 1.5546
C -0.3348 -0.9175 2.6715
C -0.7293 -2.0461 3.6154
C -1.4695 -3.1986 2.9516
C -0.6835 -3.8700 1.8204
C -0.0174 1.1518 -0.2903
C -1.4711 1.4775 -0.6767
O -1.4134 2.6611 -1.4761
C -0.4487 3.4954 -0.8836
C -0.8324 4.0592 0.4820
O 0.0090 3.0954 1.1633
C 0.5292 2.5770 -0.1101
C 2.0127 2.8657 -0.1370
O 2.2606 4.2121 0.2167
H 0.9223 2.5945 -2.7648
H 0.9416 1.8049 -4.3227
H 2.2682 1.5399 -3.2094
H 0.7197 -0.3974 -3.3300
H -0.6367 0.6383 -2.9390
H 2.4134 -0.9793 -1.7281
H 2.4133 -0.4435 -0.0616
H 2.7193 0.7054 -1.3465
H -0.9812 -1.3790 -2.9037
H -2.1339 -3.4754 -2.5551
H -1.9595 -4.6399 -0.3702
H 1.2632 -0.5008 1.3101
H 1.3124 -2.1080 1.9511
H -1.2315 -0.4806 2.2235
H 0.1367 -0.1260 3.2573
H -1.3453 -1.6402 4.4204
H 0.1782 -2.4372 4.0861
H -1.6960 -3.9485 3.7121
H -2.4275 -2.8492 2.5575
H -1.0980 -4.8633 1.6469
H 0.3501 -4.0210 2.1447
H -0.0227 0.7423 0.7134
H -2.0657 1.6624 0.2217
H -1.9566 0.7008 -1.2608
H -0.0681 4.1936 -1.6219
H -0.4987 5.0802 0.6650
H -1.8824 3.9453 0.7507
H 2.5229 2.1831 0.5506
H 2.4244 2.7278 -1.1314
H 1.8323 4.3372 1.0693

**CC[C@](C)(c1ccccc1)[C@H](C)/C(=C/C=O)NN, C15H22N2O**

Rotational constants (GHz): 0.534, 0.396, 0.289

40
CC[C@](C)(c1ccccc1)[C@H](C)/C(=C/C=O)NN
C 0.7063 1.4089 -3.0921
C -0.0101 0.2202 -2.4604
C -0.3069 0.3563 -0.9527
C -1.2611 1.5411 -0.7653
C 0.9791 0.5677 -0.1538
C 0.9663 1.2566 1.0621
C 2.1162 1.3808 1.8367
C 3.3160 0.8283 1.4049
C 3.3499 0.1472 0.1924
C 2.1948 0.0155 -0.5700
C -0.9484 -0.9993 -0.4714
C -2.2249 -1.3825 -1.2239
C -1.1969 -1.0314 1.0195
C -2.3287 -0.4750 1.5958
C -2.5516 -0.4605 2.9990
O -1.7941 -0.9361 3.8608
N -0.2993 -1.6209 1.8181
N 0.8913 -2.1874 1.3391
H 1.6617 1.6128 -2.6117
H 0.1028 2.3129 -3.0313
H 0.8951 1.2130 -4.1470
H 0.5576 -0.6953 -2.6418
H -0.9621 0.0867 -2.9742
H -2.0991 1.4653 -1.4583
H -1.6644 1.5932 0.2418
H -0.7433 2.4773 -0.9677
H 0.0458 1.6862 1.4298
H 2.0692 1.9105 2.7779
H 4.2116 0.9301 2.0013
H 4.2751 -0.2872 -0.1603
H 2.2490 -0.5371 -1.4967
H -0.1950 -1.7631 -0.6667
H -2.9836 -0.6032 -1.1790
H -2.0111 -1.5881 -2.2700
H -2.6519 -2.2841 -0.7876
H -3.0796 -0.0329 0.9623
H -3.4806 0.0284 3.3307
H -0.4984 -1.5482 2.8195
H 1.0421 -3.0488 1.8468
H 1.6613 -1.5580 1.5435

**CC[C@](C)(c1ccccc1)[C@@H](C)/C(=C\C=O)NN, C15H22N2O**

Rotational constants (GHz): 0.622, 0.305, 0.250

40
CC[C@](C)(c1ccccc1)[C@@H](C)/C(=C\C=O)NN
C -1.2728 -3.0637 -0.6579
C -0.5187 -2.2603 0.3945
C -0.4878 -0.7352 0.1499
C -1.9312 -0.2252 0.1835
C 0.1808 -0.4366 -1.1914
C 1.3751 -1.0714 -1.5568
C 2.0016 -0.7990 -2.7669
C 1.4469 0.1156 -3.6547
C 0.2567 0.7459 -3.3183
C -0.3671 0.4697 -2.1048
C 0.2643 -0.0852 1.3669
C 1.7455 -0.4489 1.5155
C 0.1187 1.4208 1.4453
C -0.5669 2.0811 2.4213
C -1.3064 1.4647 3.4991
O -1.9077 2.0997 4.3498
N 0.7998 2.0954 0.4759
N 0.6569 3.4715 0.2580
H -0.8683 -2.8872 -1.6542
H -1.1884 -4.1289 -0.4470
H -2.3325 -2.8164 -0.6749
H -0.9762 -2.4251 1.3739
H 0.4971 -2.6469 0.4659
H -2.4033 -0.5325 1.1180
H -2.5140 -0.6291 -0.6419
H -1.9858 0.8608 0.1389
H 1.8261 -1.7956 -0.8948
H 2.9233 -1.3064 -3.0158
H 1.9325 0.3288 -4.5960
H -0.1934 1.4555 -3.9980
H -1.2914 0.9776 -1.8741
H -0.2451 -0.4925 2.2379
H 2.1276 -0.0081 2.4355
H 1.8849 -1.5262 1.5804
H 2.3480 -0.0720 0.6927
H -0.5841 3.1622 2.4327
H -1.3272 0.3628 3.5411
H 1.0583 1.5926 -0.3550
H 1.1486 3.9654 0.9924
H -0.3245 3.7226 0.3335